# Tautomers, computed (gas phase, 298.15 K, machine-learned potential, ±2 kJ/mol)

tautomer A            tautomer B            ΔH (A to B) (kJ/mol)  ΔG (A to B) (kJ/mol)
C=CC1CCC(NC(C)=O)CC1  C=CC1CCC(N=C(C)O)CC1  55                    58
C=CC1CCC(NC(C)=O)CC1  C=CC1CCC(NC(=C)O)CC1  109                   113